Computed reaction enthalpies from bond strengths (isolated molecules, 298.15 K, bond dissociation enthalpies in kcal/mol, ±0.5 kcal/mol):

C#CCC#CCC=O + F → O=CF + C#CCC#CC
Broken: C-C in C#CCC#CCC=O 71.1, F-H in F 136.3
Formed: C-F in O=CF 120.5, C-H in C#CCC#CC 91.2
ΔH = 207.4 - 211.7 = -4.3 kcal/mol

C=CCC#CCC(C)=O + Br → CC(=O)CC#CBr + C=CC
Broken: C-C in C=CCC#CCC(C)=O 110.4, Br-H in Br 87.2
Formed: C-Br in CC(=O)CC#CBr 95.9, C-H in C=CC 87.4
ΔH = 197.6 - 183.3 = 14.3 kcal/mol

C=CCC#CCC(C)C + N → CC(C)N + C=CCC#CC
Broken: C-C in C=CCC#CCC(C)C 77.5, N-H in N 107.2
Formed: C-N in CC(C)N 85.9, C-H in C=CCC#CC 90.9
ΔH = 184.7 - 176.8 = 7.9 kcal/mol